Length of the C-C bond by substituent, computed (isolated molecules)

| substituent | molecule | length of the C-C bond (Å) |
| --- | --- | --- |
| nitro | COOCC(=O)NC[N+](=O)[O-] | 1.516 |
| carbamoyl | COOCC(=O)NCC(N)=O | 1.517 |
| acetamido | COOCC(=O)NCNC(C)=O | 1.518 |
| trifluoromethyl | COOCC(=O)NCC(F)(F)F | 1.518 |
| H | CNC(=O)COOC | 1.520 |
| methoxy | COCNC(=O)COOC | 1.521 |
| aminomethyl | COOCC(=O)NCCN | 1.521 |
| isopropyl | COOCC(=O)NCC(C)C | 1.521 |